Geometry and vibrations (computed, isolated molecules, Å, at the energy minimum)

c1coc([C@H]2C[C@H]2[C@@H]2CO2)c1, C9H10O2

21
c1coc([C@H]2C[C@H]2[C@@H]2CO2)c1
C 2.389 -0.104 -1.891
C 2.944 -1.017 -1.059
O 2.015 -1.510 -0.198
C 0.831 -0.892 -0.494
C -0.339 -1.305 0.293
C -0.429 -0.955 1.755
C -1.340 -0.281 0.768
C -1.136 1.161 0.488
C -2.248 2.107 0.548
O -1.733 1.667 -0.713
C 1.007 -0.024 -1.523
H 2.896 0.443 -2.665
H 3.939 -1.407 -0.948
H -0.762 -2.263 0.019
H -0.845 -1.685 2.430
H 0.378 -0.361 2.159
H -2.374 -0.598 0.750
H -0.136 1.540 0.667
H -3.238 1.738 0.787
H -2.060 3.147 0.782
H 0.242 0.599 -1.955

Harmonic vibrations (cm^-1): 44, 73, 116, 146, 196, 274, 322, 366, 474, 566, 613, 635, 711, 750, 784, 836, 844, 861, 887, 898, 904, 924, 967, 987, 1003, 1035, 1066, 1086, 1102, 1115, 1130, 1159, 1173, 1174, 1202, 1223, 1253, 1267, 1294, 1335, 1395, 1425, 1477, 1507, 1541, 1549, 1646, 3110, 3143, 3148, 3152, 3176, 3204, 3242, 3256, 3267, 3290
Zero-point energy: 107.7 kcal/mol
Entropy at 298.15 K (vibrations below 60 cm^-1 counted as 60): 404.2 J/(mol K)
Rotational constants (GHz): 2.219, 0.777, 0.618

c1coc([C@H]2C[C@@H]2[C@@H]2CO2)c1, C9H10O2

21
c1coc([C@H]2C[C@@H]2[C@@H]2CO2)c1
C 3.520 -0.788 0.682
C 3.267 0.539 0.609
O 1.927 0.764 0.481
C 1.319 -0.456 0.473
C -0.138 -0.476 0.342
C -0.985 0.609 0.962
C -0.841 0.541 -0.525
C -1.983 0.086 -1.364
C -3.344 0.571 -1.141
O -2.949 -0.735 -0.706
C 2.246 -1.440 0.593
H 4.487 -1.246 0.787
H 3.889 1.414 0.631
H -0.569 -1.466 0.346
H -1.927 0.292 1.385
H -0.468 1.405 1.474
H -0.201 1.283 -0.985
H -1.726 -0.261 -2.359
H -3.515 1.280 -0.341
H -4.054 0.582 -1.957
H 2.046 -2.497 0.616

Harmonic vibrations (cm^-1): 52, 68, 89, 148, 202, 245, 327, 415, 468, 577, 607, 680, 685, 737, 765, 806, 852, 873, 888, 898, 911, 930, 938, 980, 1017, 1034, 1079, 1088, 1100, 1109, 1121, 1140, 1166, 1180, 1182, 1219, 1237, 1284, 1289, 1335, 1414, 1422, 1451, 1492, 1529, 1562, 1653, 3113, 3132, 3149, 3172, 3188, 3210, 3248, 3258, 3268, 3294
Zero-point energy: 107.6 kcal/mol
Entropy at 298.15 K (vibrations below 60 cm^-1 counted as 60): 406.4 J/(mol K)
Rotational constants (GHz): 3.991, 0.541, 0.517

CP(C)[C@H]1N[C@H]1c1ccncc1, C9H13N2P

25
CP(C)[C@H]1N[C@H]1c1ccncc1
C -1.619 0.330 1.872
P -0.051 -0.593 1.615
C 0.632 -0.508 3.320
C 0.912 0.785 0.902
N 2.126 0.417 0.150
C 1.003 1.010 -0.574
C 0.284 0.162 -1.557
C 0.608 -1.173 -1.768
C -0.129 -1.901 -2.694
N -1.143 -1.401 -3.406
C -1.442 -0.117 -3.198
C -0.766 0.697 -2.299
H -2.302 -0.278 2.465
H -1.461 1.282 2.383
H -2.087 0.515 0.906
H 0.060 -1.170 3.970
H 1.664 -0.855 3.310
H 0.597 0.504 3.727
H 0.965 1.690 1.504
H 2.850 1.110 0.295
H 1.095 2.049 -0.868
H 1.417 -1.628 -1.217
H 0.106 -2.942 -2.874
H -2.263 0.281 -3.782
H -1.056 1.734 -2.182

Harmonic vibrations (cm^-1): 27, 37, 69, 119, 184, 192, 206, 219, 225, 270, 348, 386, 408, 420, 557, 599, 676, 679, 698, 728, 753, 789, 822, 839, 871, 893, 902, 919, 929, 955, 966, 982, 1006, 1007, 1078, 1088, 1104, 1159, 1165, 1219, 1236, 1248, 1284, 1314, 1327, 1354, 1361, 1433, 1456, 1467, 1469, 1477, 1481, 1534, 1609, 1650, 3022, 3024, 3084, 3110, 3111, 3125, 3128, 3138, 3167, 3174, 3185, 3218, 3524
Zero-point energy: 129.0 kcal/mol
Entropy at 298.15 K (vibrations below 60 cm^-1 counted as 60): 459.5 J/(mol K)
Rotational constants (GHz): 1.543, 0.504, 0.474